**Computed isomers (isolated molecules, 298.15 K, machine-learned potential, ±1.4 kJ/mol)**

C7H9F3O3

| isomer | ΔH relative to the lowest isomer listed (kJ/mol) |
| --- | --- |
| C=C(CO/C=C/CO)OC(F)(F)F | 229.5 |
| CC(=O)O[C@H](C[C@H]1CO1)C(F)(F)F | 123.7 |
| CC(=O)O[C@H](CC(F)(F)F)[C@@H]1CO1 | 116.8 |
| C=C[C@H](COC(F)(F)F)OC(C)=O | 79.7 |
| CC(=O)O[C@H](CC(F)(F)F)C(C)=O | 0.0 |

C11H18BN5O3S3

| isomer | ΔH relative to the lowest isomer listed (kJ/mol) |
| --- | --- |
| CSCN(CCN)c1nc([C@H](S)[C@@H](C#CC(N)=O)B(O)O)ns1 | 7.4 |
| CSCN(CCN)c1nc([C@H](S)[C@H](C#CC(N)=O)B(O)O)ns1 | 0.0 |

C15H27NO3

| isomer | ΔH relative to the lowest isomer listed (kJ/mol) |
| --- | --- |
| CO[C@H]1CC[C@H](OC[C@@H]2CC[C@H]3CCC[C@@H]3OC2)N1 | 6.3 |
| CO[C@H]1CC[C@H](OC[C@H]2CC[C@@H]3CCC[C@@H]3OC2)N1 | 5.9 |
| CO[C@H]1CC[C@H](OC[C@@H]2CC[C@H]3CCC[C@H]3OC2)N1 | 4.0 |
| CO[C@H]1CC[C@@H](OC[C@@H]2CC[C@H]3CCC[C@H]3OC2)N1 | 0.0 |

C9H5BCl2F5N3O2

| isomer | ΔH relative to the lowest isomer listed (kJ/mol) |
| --- | --- |
| C=C/C(B(O)O)=C(/Cl)c1nnnc(C(F)(F)F)c1C(F)(F)Cl | 7.0 |
| C=C/C(B(O)O)=C(\Cl)c1nnnc(C(F)(F)F)c1C(F)(F)Cl | 0.0 |